**Acidities (calculated, gas phase, 298.15 K, ±1.9 kJ/mol)**

CC(=O)OCC=CO

{"ion_formed": "CC(=O)OCC=C[O-]", "atom": "O", "deprotonation_enthalpy_kj_per_mol": 1463.0}
{"ion_formed": "[CH2-]C(=O)OCC=CO", "atom": "C", "deprotonation_enthalpy_kj_per_mol": 1507.1}

CC(=O)OCC=CS

{"ion_formed": "CC(=O)OCC=C[S-]", "atom": "S", "deprotonation_enthalpy_kj_per_mol": 1414.5}
{"ion_formed": "[CH2-]C(=O)OCC=CS", "atom": "C", "deprotonation_enthalpy_kj_per_mol": 1531.2}

CC(C)(C)C=CCS

{"ion_formed": "CC(C)(C)C=CC[S-]", "atom": "S", "deprotonation_enthalpy_kj_per_mol": 1475.7}

CC(C)(C)CC=CCO

{"ion_formed": "CC(C)(C)CC=CC[O-]", "atom": "O", "deprotonation_enthalpy_kj_per_mol": 1561.1}

CC(C)(C)CC=CN

{"ion_formed": "CC(C)(C)CC=C[NH-]", "atom": "N", "deprotonation_enthalpy_kj_per_mol": 1555.6}